**Computed deprotonation enthalpies (gas phase, 298.15 K, ±2 kJ/mol)**

**C#CCCCN=[N+]=[N-]**

ion formed	atom	deprotonation enthalpy (kJ/mol)
[C-]#CCCCN=[N+]=[N-]	C	1568

**N#CC1CCCC(Br)C1**

ion formed	atom	deprotonation enthalpy (kJ/mol)
N#C[C-]1CCCC(Br)C1	C	1527

**c1ccc2c3c(nnc2c1)CCNC3**

ion formed	atom	deprotonation enthalpy (kJ/mol)
c1ccc2c3c(nnc2c1)CC[N-]C3	N	1575

**O=CCCC(F)Cl**

ion formed	atom	deprotonation enthalpy (kJ/mol)
O=C[CH-]CC(F)Cl	C	1475

**CC(=O)C1CCC(=O)C(CO)C1**

ion formed	atom	deprotonation enthalpy (kJ/mol)
CC(=O)C1C[CH-]C(=O)C(CO)C1	C	1471
CC(=O)C1CCC(=O)[C-](CO)C1	C	1476
CC(=O)[C-]1CCC(=O)C(CO)C1	C	1490
[CH2-]C(=O)C1CCC(=O)C(CO)C1	C	1492
CC(=O)C1CCC(=O)C(C[O-])C1	O	1506

**O=[N+]([O-])c1nsnc1CO**

ion formed	atom	deprotonation enthalpy (kJ/mol)
O=[N+]([O-])c1nsnc1C[O-]	O	1492

**O=C(O)C1CCC1=O**

ion formed	atom	deprotonation enthalpy (kJ/mol)
O=C(O)[C-]1CCC1=O	C	1396
O=C([O-])C1CCC1=O	O	1406
O=C(O)C1C[CH-]C1=O	C	1444